**Star of single atoms of N, N20, calculated**

Start (Å):
N (-0.45, 3.29, -0.10); N (-0.75, 1.97, -0.00); N (-1.21, 0.82, 0.06); N (-1.58, -0.45, -0.06); N (-1.96, -1.72, -0.03); N (-2.42, -2.87, 0.00); N (-1.16, -2.57, -0.05); N (-0.24, -1.79, -0.04); N (0.97, -1.01, 0.00); N (2.04, -0.26, -0.01); N (2.98, 0.49, -0.03); N (4.10, 1.17, 0.12); N (2.03, 1.38, -0.00); N (0.67, 1.37, 0.01); N (-1.82, 1.34, -0.07); N (-3.26, 1.33, -0.04); N (-3.08, 0.49, 0.12); N (1.28, -2.64, 0.03); N (2.30, -3.33, 0.12); N (1.91, -1.77, -0.20)

Relaxed: 2 N3 and 7 N2 (nitrogen)
Energy released: 2516 kcal/mol, ±2%

Relaxed positions (Å):
N -2.80 5.22 0.05
N -1.74 4.95 0.07
N -1.32 0.72 0.06
N -0.50 -0.13 0.02
N -3.38 -1.51 -1.01
N -4.10 -2.28 -1.34
N -0.57 -3.42 -0.72
N -0.13 -3.49 0.28
N 3.23 -1.81 -0.67
N 3.93 1.18 0.70
N 4.85 0.46 0.86
N 5.76 -0.27 1.01
N 1.75 3.74 0.49
N 1.03 2.91 0.43
N -2.13 1.57 0.10
N -5.80 1.62 0.75
N -5.23 0.69 0.81
N 2.45 -5.70 -0.16
N 2.29 -6.74 -0.49
N 2.77 -2.45 -1.43

Heated to 2200 K, 1.5 ps at each temperature: 10 N2 (nitrogen)

* * *

**Stick-man of single atoms of S, S19**

Start (Å):
S (2.41, -0.00, -0.01); S (1.16, 2.06, 0.08); S (-1.16, 2.01, 0.02); S (-2.46, 0.09, -0.01); S (-1.25, -2.03, -0.11); S (1.11, -2.06, 0.09); S (0.01, -4.69, 0.03); S (0.03, -7.21, 0.07); S (-0.01, -9.42, 0.03); S (-5.62, -0.44, -0.06); S (-3.73, -1.91, 0.04); S (3.66, -2.07, 0.06); S (5.55, -0.63, 0.00); S (-3.98, -15.71, -0.00); S (-2.80, -13.97, -0.07); S (-1.70, -12.18, -0.00); S (1.77, -12.11, -0.06); S (2.82, -13.92, 0.15); S (4.07, -15.75, 0.00)

Relaxed: S8, 3 S3 and S2
Energy released: 1686 kJ/mol, ±2%

Relaxed positions (Å):
S (0.24, -1.77, 2.55); S (-0.64, -0.69, 0.98); S (-0.40, -1.69, -0.67); S (-2.81, -4.07, 0.70); S (-1.42, -4.53, 2.06); S (-1.31, -2.87, 3.29); S (-0.49, -7.12, -0.32); S (-0.12, -5.46, -1.22); S (0.67, -5.61, -2.96); S (-4.26, -4.74, 3.62); S (-4.67, -4.55, 1.76); S (2.28, -5.22, 2.04); S (2.53, -4.04, 0.59); S (0.30, -12.00, -2.34); S (0.90, -10.98, -3.84); S (1.02, -9.08, -3.60); S (3.13, -7.14, -1.68); S (2.54, -8.24, -0.21); S (2.40, -10.12, -0.52)

Heated to 2200 K, 1.5 ps at each temperature: S4 and 5 S3

* * *

**Table of single atoms of Be and O, Be18O4**

Start (Å):
Be -3.26 -2.17 0.09
Be -1.77 -2.20 -0.04
Be -0.13 -2.11 -0.01
Be 1.30 -2.19 -0.02
Be 2.90 -2.18 -0.03
Be 3.27 -0.89 0.01
Be 3.22 0.65 -0.10
Be 3.21 2.14 0.02
Be 1.68 2.19 -0.01
Be 0.21 2.23 0.06
Be -1.29 2.23 0.06
Be -2.95 2.12 -0.02
Be -3.20 0.95 -0.03
Be -3.29 -0.62 0.05
O -3.32 -2.27 -1.60
O -3.28 -2.16 -3.30
Be -3.34 2.20 -1.59
Be -3.24 2.11 -3.20
O 3.36 -2.18 -1.62
O 3.30 -2.16 -3.17
Be 3.31 2.21 -1.60
Be 3.25 2.15 -3.29

Relaxed: Be18O4
Energy released: 1396 kcal/mol, ±2%

* * *

**Table of single atoms of Cl and Na, Na18Cl4**

Start (Å):
Na (-5.35, -3.69, -0.08); Na (-2.75, -3.58, 0.11); Na (-0.12, -3.56, -0.07); Na (2.27, -3.67, 0.10); Na (4.81, -3.59, 0.05); Na (5.51, -1.49, 0.02); Na (5.47, 1.02, 0.08); Na (5.44, 3.58, -0.04); Na (2.79, 3.58, 0.05); Na (0.26, 3.54, -0.01); Na (-2.27, 3.54, -0.03); Na (-4.78, 3.57, -0.02); Na (-5.44, 1.65, -0.04); Na (-5.47, -1.03, -0.02); Cl (-5.44, -3.58, -2.66); Cl (-5.39, -3.58, -5.35); Na (-5.40, 3.65, -2.61); Na (-5.32, 3.54, -5.30); Cl (5.36, -3.57, -2.71); Cl (5.36, -3.56, -5.33); Na (5.37, 3.49, -2.70); Na (5.45, 3.57, -5.48)

Relaxed: Na18Cl4
Energy released: 22.9 eV, ±2%

Relaxed positions (Å):
Na -3.38 -6.58 -0.24
Na -3.47 -3.37 -3.00
Na -0.19 -6.63 0.54
Na 0.01 -3.41 -2.92
Na 1.52 -2.10 0.65
Na 2.54 -0.19 -2.04
Na 3.34 2.79 0.01
Na 4.58 5.91 -0.47
Na 0.78 5.49 -0.99
Na 0.08 1.22 0.75
Na 0.34 2.40 -2.39
Na -2.46 3.57 -1.51
Na -1.67 -0.49 -1.94
Na -2.27 -3.47 0.22
Cl -4.59 -4.35 -0.78
Cl -0.97 -1.24 0.86
Na -2.47 1.83 -4.67
Na 1.14 1.73 -5.37
Cl 2.28 -2.79 -1.73
Cl 2.66 0.30 0.74
Na 3.03 4.18 -3.36
Na -0.46 5.02 -4.40

Heated to 2200 K, 1.5 ps at each temperature: Na15Cl4 and 3 Na